## Computed bond lengths and angles (gas phase, atoms numbered as in the SMILES, hydrogens last)

### CS(=O)(=O)c1cc(F)cc(C(N)=O)c1

bond: length (Å)
C1-S2: 1.766
S2=O3: 1.432
S2=O4: 1.433
S2-C5: 1.769
C5:C6: 1.390
C6:C7: 1.384
C7-F8: 1.337
C7:C9: 1.382
C9:C10: 1.393
C10-C11: 1.501
C11-N12: 1.360
C11=O13: 1.215
C10:C14: 1.393
C14:C5: 1.389
C1-H15: 1.086
C1-H16: 1.086
C1-H17: 1.088
C6-H18: 1.080
C9-H19: 1.080
N12-H20: 1.002
N12-H21: 1.004
C14-H22: 1.080

angle: value (degrees)
C1-S2-O3: 107.9
C1-S2-O4: 107.9
C1-S2-C5: 103.3
O3-S2-O4: 121.0
O3-S2-C5: 107.9
O4-S2-C5: 107.5
S2-C5-C6: 119.1
S2-C5-C14: 119.0
C6-C5-C14: 121.9
C5-C6-C7: 117.4
C6-C7-F8: 118.6
C6-C7-C9: 122.5
F8-C7-C9: 118.9
C7-C9-C10: 119.0

### CC(C)c1ccc(OO)cc1

bond: length (Å)
C1-C2: 1.527
C2-C3: 1.528
C2-C4: 1.511
C4:C5: 1.389
C5:C6: 1.396
C6:C7: 1.383
C7-O8: 1.378
O8-O9: 1.441
C7:C10: 1.393
C10:C11: 1.385
C11:C4: 1.399
C1-H12: 1.089
C1-H13: 1.091
C1-H14: 1.090
C2-H15: 1.093
C3-H16: 1.090
C3-H17: 1.089
C3-H18: 1.091
C5-H19: 1.083
C6-H20: 1.077
O9-H21: 0.964
C10-H22: 1.081
C11-H23: 1.082

angle: value (degrees)
C1-C2-C3: 110.6
C1-C2-C4: 111.8
C3-C2-C4: 111.3
C2-C4-C5: 121.1
C2-C4-C11: 121.2
C5-C4-C11: 117.7
C4-C5-C6: 122.1
C5-C6-C7: 118.5
C6-C7-O8: 124.9
C6-C7-C10: 121.0
O8-C7-C10: 114.1
C7-O8-O9: 110.4
C7-C10-C11: 119.3
C10-C11-C4: 121.4

### C=Cc1ccc(CO)nn1

bond: length (Å)
C1=C2: 1.335
C2-C3: 1.467
C3:C4: 1.407
C4:C5: 1.368
C5:C6: 1.402
C6-C7: 1.507
C7-O8: 1.400
C6:N9: 1.321
N9:N10: 1.335
N10:C3: 1.332
C1-H11: 1.081
C1-H12: 1.079
C2-H13: 1.082
C4-H14: 1.080
C5-H15: 1.081
C7-H16: 1.094
C7-H17: 1.095
O8-H18: 0.968

angle: value (degrees)
C1-C2-C3: 125.6
C2-C3-C4: 123.6
C2-C3-N10: 114.4
C4-C3-N10: 122.0
C3-C4-C5: 117.9
C4-C5-C6: 117.4
C5-C6-C7: 122.1
C5-C6-N9: 122.3
C7-C6-N9: 115.7
C6-C7-O8: 112.5
C6-N9-N10: 120.8
N9-N10-C3: 119.7

### C=CC[C@@H](O)F

bond: length (Å)
C1=C2: 1.334
C2-C3: 1.497
C3-C4: 1.520
C4-O5: 1.372
C4-F6: 1.392
C1-H7: 1.080
C1-H8: 1.083
C2-H9: 1.083
C3-H10: 1.090
C3-H11: 1.090
C4-H12: 1.087
O5-H13: 0.964

angle: value (degrees)
C1-C2-C3: 123.6
C2-C3-C4: 111.0
C3-C4-O5: 113.4
C3-C4-F6: 107.6
O5-C4-F6: 109.7

### CC[C@@H]1CO[C@@H](SC)C1

bond: length (Å)
C1-C2: 1.522
C2-C3: 1.522
C3-C4: 1.540
C4-O5: 1.431
O5-C6: 1.407
C6-S7: 1.822
S7-C8: 1.801
C6-C9: 1.520
C9-C3: 1.537
C1-H10: 1.090
C1-H11: 1.091
C1-H12: 1.089
C2-H13: 1.094
C2-H14: 1.093
C3-H15: 1.091
C4-H16: 1.091
C4-H17: 1.089
C6-H18: 1.088
C8-H19: 1.087
C8-H20: 1.088
C8-H21: 1.087
C9-H22: 1.088
C9-H23: 1.092

angle: value (degrees)
C1-C2-C3: 112.8
C2-C3-C4: 113.1
C2-C3-C9: 113.5
C4-C3-C9: 103.1
C3-C4-O5: 107.3
C4-O5-C6: 107.5
O5-C6-S7: 113.0
O5-C6-C9: 104.7
S7-C6-C9: 109.1
C6-S7-C8: 98.1
C6-C9-C3: 102.8

### CC(C)CNCC1CC1

bond: length (Å)
C1-C2: 1.523
C2-C3: 1.524
C2-C4: 1.522
C4-N5: 1.454
N5-C6: 1.455
C6-C7: 1.499
C7-C8: 1.504
C8-C9: 1.505
C9-C7: 1.499
C1-H10: 1.090
C1-H11: 1.090
C1-H12: 1.092
C2-H13: 1.093
C3-H14: 1.093
C3-H15: 1.090
C3-H16: 1.090
C4-H17: 1.104
C4-H18: 1.093
N5-H19: 1.013
C6-H20: 1.093
C6-H21: 1.103
C7-H22: 1.081
C8-H23: 1.079
C8-H24: 1.081
C9-H25: 1.080
C9-H26: 1.079

angle: value (degrees)
C1-C2-C3: 110.4
C1-C2-C4: 109.6
C3-C2-C4: 111.6
C2-C4-N5: 112.7
C4-N5-C6: 112.4
N5-C6-C7: 110.6
C6-C7-C8: 118.5
C6-C7-C9: 119.4
C8-C7-C9: 60.2
C7-C8-C9: 59.8
C8-C9-C7: 60.1